# Reaction enthalpies from bond strengths (computed, isolated molecules, 298.15 K, bond dissociation enthalpies in kJ/mol, ±2 kJ/mol)

O=[N+]([O-])c1ccc(O)cc1 + F (hydrogen fluoride) → O=[N+]([O-])c1ccc(O)cc1F + [H][H] (hydrogen)
Broken: C-H in O=[N+]([O-])c1ccc(O)cc1 484, F-H in F (hydrogen fluoride) 570
Formed: C-F in O=[N+]([O-])c1ccc(O)cc1F 510, H-H in [H][H] (hydrogen) 435
ΔH = 1054 - 945 = 109 kJ/mol

N=CCc1ccc([N+](=O)[O-])cc1 + [H][H] (hydrogen) → O=[N+]([O-])c1ccccc1 (nitrobenzene) + CC=N
Broken: C-C in N=CCc1ccc([N+](=O)[O-])cc1 389, H-H in [H][H] (hydrogen) 435
Formed: C-H in O=[N+]([O-])c1ccccc1 (nitrobenzene) 474, C-H in CC=N 381
ΔH = 824 - 855 = -31 kJ/mol

CC(C)C(C)C[N+](=O)[O-] + Cl (hydrogen chloride) → CC(Cl)C(C)C[N+](=O)[O-] + C (methane)
Broken: C-C in CC(C)C(C)C[N+](=O)[O-] 367, Cl-H in Cl (hydrogen chloride) 431
Formed: C-Cl in CC(Cl)C(C)C[N+](=O)[O-] 355, C-H in C (methane) 438
ΔH = 798 - 793 = 5 kJ/mol